## Conformers, calculated (gas phase, atoms numbered as in the SMILES, hydrogens last, ±0.1 kcal/mol)

### C=C(C)[C@H]1CCC=C[C@@H]1CO

conformer: shape | ΔE (kcal/mol)
1: C1-C2-C4-C5 128°; C8-C9-C10-O11 -62°; C9-C10-O11-H27 51° | 0.00
2: C1-C2-C4-C5 116°; C8-C9-C10-O11 -66°; C9-C10-O11-H27 -76° | 0.96
3: C1-C2-C4-C5 -90°; C8-C9-C10-O11 64°; C9-C10-O11-H27 -179° | 1.67
4: C1-C2-C4-C5 -105°; C8-C9-C10-O11 170°; C9-C10-O11-H27 178° | 1.75
5: C1-C2-C4-C5 -90°; C8-C9-C10-O11 -59°; C9-C10-O11-H27 -69° | 2.48

### C=C(C)[C@H]1CCC=C[C@@H]1COC

1: C1-C2-C4-C5 114°; C8-C9-C10-O11 63°; C9-C10-O11-C12 -178° | 0.00
2: C1-C2-C4-C5 123°; C8-C9-C10-O11 -64°; C9-C10-O11-C12 -179° | 0.24
3: C1-C2-C4-C5 -91°; C8-C9-C10-O11 65°; C9-C10-O11-C12 -179° | 0.82
4: C1-C2-C4-C5 112°; C8-C9-C10-O11 158°; C9-C10-O11-C12 170° | 1.05
5: C1-C2-C4-C5 -60°; C8-C9-C10-O11 -66°; C9-C10-O11-C12 179° | 1.10

### C=C(C)[C@H]1CCC=C[C@H]1F

1: C1-C2-C4-C5 -3° | 0.00
2: C1-C2-C4-C5 -111° | 1.36
3: C1-C2-C4-C5 -110° | 2.10
4: C1-C2-C4-C5 13° | 3.68

### C=C(C)[C@H]1CCC=C[C@@H]1F

1: C1-C2-C4-C5 121° | 0.00
2: C1-C2-C4-C5 16° | 1.86